Bond dissociation enthalpies (computed, gas phase, 298.15 K, some bonds left out, machine-learned potential, ±0.03 eV)

NC(=O)c1cc2cccc(C3CC3)c2[nH]1:

| bond | radicals formed | bond dissociation enthalpy (eV) |
| --- | --- | --- |
| N-H | NC(=O)C1=Cc2cccc(C3CC3)c2[N]1 + hydrogen atom, [H] | 3.936 |
| C-H | NC(=O)c1cc2cccc([C]3CC3)c2[nH]1 + hydrogen atom, [H] | 4.158 |
| C-N | amino radical, [NH2] + O=[C]c1cc2cccc(C3CC3)c2[nH]1 | 4.338 |
| C-H | NC(=O)c1cc2cccc(C3[CH]C3)c2[nH]1 + hydrogen atom, [H] | 4.731 |
| N-H | [NH]C(=O)c1cc2cccc(C3CC3)c2[nH]1 + hydrogen atom, [H] | 4.807 |
| C-C | N[C]=O + [c]1cc2cccc(C3CC3)c2[nH]1 | 4.817 |
| C-H | NC(=O)c1cc2cc[c]c(C3CC3)c2[nH]1 + hydrogen atom, [H] | 4.909 |
| C-H | NC(=O)c1[c]c2cccc(C3CC3)c2[nH]1 + hydrogen atom, [H] | 5.157 |

NC(=O)c1cc2cccc(CO)c2[nH]1:

| bond | radicals formed | bond dissociation enthalpy (eV) |
| --- | --- | --- |
| C-O | [CH2]c1cccc2cc(C(N)=O)[nH]c12 + hydroxyl radical, [OH] | 3.543 |
| N-H | NC(=O)C1=Cc2cccc(CO)c2[N]1 + hydrogen atom, [H] | 4.096 |
| C-N | amino radical, [NH2] + O=[C]c1cc2cccc(CO)c2[nH]1 | 4.324 |
| O-H | NC(=O)c1cc2cccc(C[O])c2[nH]1 + hydrogen atom, [H] | 4.579 |
| C-C | N[C]=O + OCc1cccc2c[c][nH]c12 | 4.771 |
| C-H | NC(=O)c1cc2cc[c]c(CO)c2[nH]1 + hydrogen atom, [H] | 4.903 |
| C-H | NC(=O)c1cc2c[c]cc(CO)c2[nH]1 + hydrogen atom, [H] | 4.907 |
| C-H | NC(=O)c1cc2[c]ccc(CO)c2[nH]1 + hydrogen atom, [H] | 4.912 |
| C-H | NC(=O)c1[c]c2cccc(CO)c2[nH]1 + hydrogen atom, [H] | 5.159 |

NC(=O)c1cc2cccc(Cl)c2[nH]1:

| bond | radicals formed | bond dissociation enthalpy (eV) |
| --- | --- | --- |
| N-H | NC(=O)C1=Cc2cccc(Cl)c2[N]1 + hydrogen atom, [H] | 4.050 |
| C-N | amino radical, [NH2] + O=[C]c1cc2cccc(Cl)c2[nH]1 | 4.353 |
| C-C | N[C]=O + Clc1cccc2c[c][nH]c12 | 4.795 |
| C-H | NC(=O)c1cc2[c]ccc(Cl)c2[nH]1 + hydrogen atom, [H] | 4.936 |
| C-H | NC(=O)c1cc2cc[c]c(Cl)c2[nH]1 + hydrogen atom, [H] | 4.975 |
| C-H | NC(=O)c1[c]c2cccc(Cl)c2[nH]1 + hydrogen atom, [H] | 5.170 |